## Calculated enthalpies of isomers (isolated molecules, 298.15 K)

### C8H11NO (±0.8 kJ/mol)

isomer: ΔH relative to the lowest isomer listed (kJ/mol)
- C#C[C@H]1CCC(=O)[C@H](N)C1: 0.0
- C#C[C@H]1CCC(=O)[C@@H](N)C1: 1.9

### C7H7BrO2 (±0.8 kJ/mol)

- CC#C/C=C/C(=O)OCBr: 0.0
- CC#C/C=C\C(=O)OCBr: 12.6

### C10H14O (±0.9 kJ/mol)

- C#C[C@@H]1CC[C@@H](C(C)=O)CC1: 0.0
- C#C[C@@H]1CC[C@H](C(C)=O)CC1: 1.5

### C17H19N3O2Si (±1.4 kJ/mol)

- C[Si](C)(C)CC(=O)c1ccc(/N=C/c2ncccn2)c(C=O)c1: 0.0
- C[Si](C)(C)CC(=O)c1ccc(/N=C\c2ncccn2)c(C=O)c1: 7.9

### C14H20F3NO3S (±1.3 kJ/mol)

- C[C@H]1C[C@@H](COC[C@H](O)C#CC(F)(F)F)SCC[C@@H]1/C=N/O: 0.0
- C[C@H]1C[C@H](COC[C@@H](O)C#CC(F)(F)F)SCC[C@H]1/C=N\O: 1.1
- C[C@H]1C[C@@H](COC[C@H](O)C#CC(F)(F)F)SCC[C@H]1/C=N\O: 2.0
- C[C@H]1C[C@H](COC[C@@H](O)C#CC(F)(F)F)SCC[C@@H]1/C=N\O: 2.9

### C5H9NO2S (±0.8 kJ/mol)

- C1NC[C@H]2OCS[C@H]2O1: 0.0
- C1NC[C@H]2OCS[C@@H]2O1: 24.4

### C6H12O3 (±1.7 kJ/mol)

- C[C@H](CO)CCC(=O)O: 0.0
- CC(=O)[C@H](CO)CCO: 77.9
- O=CC[C@H](CO)CCO: 116.1
- CO[C@H](CO)CC(C)=O: 120.4
- CO[C@H](CC=O)CCO: 155.7

### C17H13N3O2 (±1.3 kJ/mol)

- O=C(Cc1cc(/C=N/O)cc2ccccc12)c1cccnn1: 0.0
- O=C(Cc1cc(/C=N\O)cc2ccccc12)c1cccnn1: 9.0